Bonds broken and formed, computed (gas phase, 298.15 K, bond dissociation enthalpies in kcal/mol, machine-learned potential, ±0.5 kcal/mol)

CSN1CCCCC1 + [H][H] (hydrogen) -> C (methane) + SN1CCCCC1
Broken: C-S in CSN1CCCCC1 57.7, H-H in [H][H] (hydrogen) 104.1
Formed: C-H in C (methane) 104.7, S-H in SN1CCCCC1 70.4
ΔH = 161.8 - 175.1 = -13.3 kcal/mol